Acidities, calculated (isolated molecules, 298.15 K, from a machine-learned potential, ±0.4 kcal/mol)

CC(=O)C(F)(F)F

ion formed: atom, deprotonation enthalpy (kcal/mol)
[CH2-]C(=O)C(F)(F)F: C, 349.3

CC(=O)C(N)=O

[CH2-]C(=O)C(N)=O: C, 354.6
CC(=O)C([NH-])=O: N, 355.7